Reaction thermochemistry (computed, isolated molecules, 298.15 K, ±0.6 kcal/mol)

{"reaction": "CS(=O)(=O)C=CC(=O)OO + Cl (hydrogen chloride) = CS(=O)(=O)CC(Cl)C(=O)OO", "reaction_enthalpy_kcal_per_mol": -12.9}
{"reaction": "CS(=O)(=O)C=CC(=O)OO + Br (hydrogen bromide) = CS(=O)(=O)CC(Br)C(=O)OO", "reaction_enthalpy_kcal_per_mol": -14.9}